## Reaction enthalpies from bond strengths (computed, isolated molecules, 298.15 K, bond dissociation enthalpies in kJ/mol, ±2 kJ/mol)

CS(=O)(=O)C1CCCC1=O + CCl (chloromethane) → C (methane) + CS(=O)(=O)C1(Cl)CCCC1=O
Broken: H-C in CS(=O)(=O)C1CCCC1=O 393.2, C-Cl in CCl (chloromethane) 349.7
Formed: H-C in C (methane) 438.0, C-Cl in CS(=O)(=O)C1(Cl)CCCC1=O 312.3
ΔH = 742.9 - 750.3 = -7.4 kJ/mol

[N-]=[N+]=CC(=O)CCN + S (hydrogen sulfide) → NCCS + [N-]=[N+]=CC=O
Broken: C-C in [N-]=[N+]=CC(=O)CCN 353.6, S-H in S (hydrogen sulfide) 380.5
Formed: C-S in NCCS 317.5, C-H in [N-]=[N+]=CC=O 370.7
ΔH = 734.1 - 688.2 = 45.9 kJ/mol

C=C(COC=CC(F)F)c1ccc([N+](=O)[O-])cc1 + ClCl (chlorine) → C=C(Cl)COC=CC(F)F + O=[N+]([O-])c1ccc(Cl)cc1
Broken: C-C in C=C(COC=CC(F)F)c1ccc([N+](=O)[O-])cc1 479.2, Cl-Cl in ClCl (chlorine) 242.0
Formed: C-Cl in C=C(Cl)COC=CC(F)F 391.7, C-Cl in O=[N+]([O-])c1ccc(Cl)cc1 404.5
ΔH = 721.2 - 796.2 = -75.0 kJ/mol